**Vibrations of C=C/C(C)=C/[C@H]1CO1, C7H10O, calculated (gas phase, harmonic)**

Vibrational wavenumbers, cm⁻¹: 58, 95, 165, 180, 198, 312, 344, 390, 442, 505, 573, 688, 813, 833, 867, 893, 922, 961, 988, 1017, 1062, 1087, 1094, 1143, 1161, 1180, 1252, 1286, 1329, 1358, 1424, 1438, 1460, 1492, 1504, 1527, 1660, 1704, 3042, 3099, 3107, 3148, 3152, 3154, 3163, 3176, 3203, 3248
Zero-point energy: 95.6 kcal/mol
Entropy at 298.15 K (vibrations below 60 cm^-1 counted as 60): 381.1 J/(mol K)
Rotational constants (GHz): 5.821, 0.952, 0.870